Electron affinities of radicals, calculated (gas phase, 298.15 K, ±0.03 eV)

radical	anion	electron affinity (eV)
CS(=O)(=O)C(Cl)CCc1ccc([NH])cc1	CS(=O)(=O)C(Cl)CCc1ccc([NH-])cc1	2.014
CS(=O)(=O)[C](Cl)CCc1ccc(N)cc1	CS(=O)(=O)[C-](Cl)CCc1ccc(N)cc1	2.189
CP(C)CC[C](Cl)S(C)(=O)=O	CP(C)CC[C-](Cl)S(C)(=O)=O	2.286
[CH2]S(=O)(=O)C(Cl)CCc1ccc(N)cc1	[CH2-]S(=O)(=O)C(Cl)CCc1ccc(N)cc1	2.567
[CH2]S(=O)(=O)C(Cl)CCP(C)C	[CH2-]S(=O)(=O)C(Cl)CCP(C)C	2.641